Calculated enthalpies of isomers (isolated molecules, 298.15 K)

C9H13NO (±0.009 eV)

isomer: enthalpy above the lowest of these (eV)
CC[C@H]1C[C@H](C#N)CCC1=O: 0.000
CC[C@H]1C[C@@H](C#N)CCC1=O: 0.029

C6H9NO5 (±0.01 eV)

O=C(C[C@H]1CO1)C[C@@H](O)[N+](=O)[O-]: 0.008
O=C(C[C@H]1CO1)C[C@H](O)[N+](=O)[O-]: 0.000

C4H9N3O4 (±0.02 eV)

COCNC(=O)[C@H](N)[N+](=O)[O-]: 0.551
N[C@H](CO)C(=O)NC[N+](=O)[O-]: 0.067
CO[C@H](N)C(=O)NC[N+](=O)[O-]: 0.470
NCCOC(=O)[C@H](N)[N+](=O)[O-]: 0.416
NCCNC(=O)OC[N+](=O)[O-]: 0.035
NC[C@H](N)C(=O)OC[N+](=O)[O-]: 0.466
NCCOC(=O)NC[N+](=O)[O-]: 0.000
N[C@H](C(=O)NCCO)[N+](=O)[O-]: 0.124

C12H13FO3 (±0.03 eV)

O=C(C[C@H]1CO1)C[C@H](O)c1ccc(F)cc1: 0.645
COc1ccc(/C=C/C(=O)OCCF)cc1: 0.000

C5HN3O (±0.018 eV)

N#Cc1coc(C#N)n1: 0.000
N#Cc1cc(C#N)on1: 1.040

C8H7FN6OS (±0.012 eV)

CCOc1snnc1/N=C/c1ncnnc1F: 0.000
CCOc1snnc1/N=C\c1ncnnc1F: 0.226

C10H11ClN2O2 (±0.03 eV)

NC/C=N/OC(=O)Cc1ccc(Cl)cc1: 0.185
NCCC(=O)O/N=C/c1ccc(Cl)cc1: 0.000
C/N=C(/CCl)Cc1ccc([N+](=O)[O-])cc1: 1.792

C16H27N5O2 (±0.014 eV)

Cc1nnc(NCCO[C@H]2C[C@H]3C[C@H]4CCOC[C@H]4C[C@@H]3N2)[nH]1: 0.220
Cc1nnc(NCCO[C@H]2C[C@H]3C[C@H]4CCOC[C@H]4C[C@H]3N2)[nH]1: 0.267
Cc1nnc(NCCO[C@H]2C[C@H]3C[C@H]4CCOC[C@@H]4C[C@@H]3N2)[nH]1: 0.000
Cc1nnc(NCCO[C@H]2C[C@H]3C[C@@H]4CCOC[C@H]4C[C@H]3N2)[nH]1: 0.028